Electron affinities of radicals, calculated (isolated molecules, 298.15 K, ±2 kJ/mol)

radical: anion, electron affinity (kJ/mol)
C1C[N]CCC2CC2C1: C1C[N-]CCC2CC2C1, 72
CC(CC(=O)O)OC(=O)[CH]S: CC(CC(=O)O)OC(=O)[CH-]S, 180
[CH2]C(=O)c1ccc2ccc(OC)nc2c1: [CH2-]C(=O)c1ccc2ccc(OC)nc2c1, 210
CC([CH]C(=O)O)OC(=O)CS: CC([CH-]C(=O)O)OC(=O)CS, 232
CC(CC(=O)O)OC(=O)C[S]: CC(CC(=O)O)OC(=O)C[S-], 248
CC(CC([O])=O)OC(=O)CS: CC(CC(=O)[O-])OC(=O)CS, 366